**Tautomeric equilibria, computed (gas phase, 298.15 K, ±0.5 kcal/mol)**

tautomer A: tautomer B; ΔH (A to B) (kcal/mol); ΔG (A to B) (kcal/mol); B at equilibrium (%)
- CC(C)(C)CNC(=O)c1cccc(C=O)c1: CC(C)(C)CN=C(O)c1cccc(C=O)c1; 13.1; 12.9; <1
- CC(=O)Nc1nccc(N)n1: CC(=O)N=c1nc(N)cc[nH]1; 8.9; 8.6; <1
- CC(=O)Nc1nccc(N)n1: C=C(O)Nc1nccc(=N)[nH]1; 33.1; 33.5; <1
- CC(=O)Nc1nccc(N)n1: CC(O)=Nc1nccc(N)n1; 7.4; 7.6; <1
- CC(=O)Nc1nccc(N)n1: CC(O)=Nc1nc(=N)cc[nH]1; 18.1; 18.4; <1